Distorted molecules: calculated positions (Å) and forces (meV/Å, ±9); atoms in the order of the SMILES, hydrogens last

Nc1ccc([C@H](O)/C=C/C(=O)[N+](=O)[O-])cc1

Energy above the relaxed shape: 611 meV

Positions:
N1 -1.710 -4.252 -0.282
C2 -1.380 -2.951 0.038
C3 -1.176 -2.567 1.347
C4 -0.871 -1.289 1.721
C5 -0.710 -0.328 0.715
C6 -0.425 1.094 1.078
O7 -1.304 2.068 0.524
C8 0.974 1.438 0.623
C9 1.253 2.413 -0.341
C10 2.664 2.581 -0.762
O11 3.634 2.015 -0.378
N12 2.844 3.687 -1.774
O13 1.838 4.131 -2.356
O14 4.043 3.986 -2.091
C15 -0.930 -0.659 -0.633
C16 -1.239 -2.001 -0.964
H17 -1.457 -4.973 0.353
H18 -1.523 -4.527 -1.275
H19 -1.271 -3.368 2.127
H20 -0.740 -1.024 2.730
H21 -0.356 1.227 2.189
H22 -2.199 1.708 0.672
H23 1.771 0.829 0.967
H24 0.506 2.976 -0.752
H25 -0.837 0.087 -1.420
H26 -1.439 -2.255 -2.010

Forces:
N1 -164 -474 -2136
C2 404 -71 -646
C3 -259 -1955 1876
C4 146 494 -1823
C5 -800 252 -230
C6 1490 1260 704
O7 -714 -946 288
C8 -307 2188 -2670
C9 1585 -3261 2651
C10 -1047 -121 1087
O11 112 -122 -111
N12 2108 1389 -2764
O13 1025 -481 1007
O14 -2890 -636 1079
C15 61 -1251 335
C16 -145 1495 -493
H17 197 -254 463
H18 -291 472 1611
H19 49 889 -714
H20 138 237 1102
H21 -433 -362 -596
H22 573 445 -205
H23 607 -440 471
H24 -1596 1373 -944
H25 -20 -117 249
H26 171 -3 408

Bond to hydrogen, length, relaxed length, force on H away from its neighbour:
N1–H17 0.994 1.006 530
N1–H18 1.047 1.005 -1704
C3–H19 1.122 1.082 -1135
C4–H20 1.051 1.083 1134
C6–H21 1.121 1.097 -660
O7–H22 0.976 0.958 -721
C8–H23 1.060 1.084 862
C9–H24 1.022 1.075 2303
C15–H25 1.088 1.081 -262
C16–H26 1.095 1.082 -420

C[Si](C)(C)O/C=C/CF

Energy above the relaxed shape: 356 meV

Positions:
C1 0.744 -1.586 -1.306
Si2 -0.820 -0.718 -0.646
C3 -1.168 -1.246 1.110
C4 -2.221 -0.986 -1.768
O5 -0.574 0.913 -0.647
C6 0.280 1.708 0.058
C7 1.302 1.374 0.844
C8 2.140 2.291 1.551
F9 1.901 2.240 2.923
H10 0.562 -2.653 -1.367
H11 0.991 -1.202 -2.237
H12 1.605 -1.417 -0.602
H13 -1.369 -2.332 1.153
H14 -2.073 -0.727 1.512
H15 -0.339 -1.055 1.784
H16 -1.960 -0.661 -2.752
H17 -3.123 -0.494 -1.368
H18 -2.474 -2.044 -1.808
H19 0.075 2.731 -0.060
H20 1.478 0.280 0.951
H21 3.206 2.175 1.432
H22 1.861 3.280 1.251

Forces:
C1 -454 33 2846
Si2 1397 -621 670
C3 -909 -260 66
C4 -960 -354 695
O5 621 961 371
C6 -200 -607 -135
C7 -634 -3652 -805
C8 196 1337 727
F9 -3 -221 361
H10 61 -205 -101
H11 564 630 -1863
H12 -762 -198 -694
H13 33 399 -36
H14 689 -352 -284
H15 99 121 52
H16 -149 347 -642
H17 353 87 -445
H18 114 -143 -84
H19 -491 1270 -373
H20 114 895 102
H21 243 -305 -203
H22 77 838 -225

Bond to hydrogen, length, relaxed length, force on H away from its neighbour:
C1–H10 1.084 1.092 197
C1–H11 1.037 1.091 2040
C1–H12 1.125 1.090 -1047
C3–H13 1.105 1.092 -399
C3–H14 1.118 1.091 -823
C3–H15 1.085 1.089 129
C4–H16 1.069 1.090 660
C4–H17 1.103 1.091 -411
C4–H18 1.089 1.090 116
C6–H19 1.050 1.085 1375
C7–H20 1.113 1.082 -852
C8–H21 1.079 1.089 295
C8–H22 1.070 1.090 817

CC(C)(C)C/C(O)=C\C(F)F

Energy above the relaxed shape: 280 meV

Positions:
C1 0.767 1.876 0.712
C2 1.003 0.496 0.204
C3 0.883 0.430 -1.316
C4 2.436 0.155 0.609
C5 0.083 -0.554 0.866
C6 -1.388 -0.327 0.703
O7 -1.859 0.513 1.666
C8 -2.196 -0.847 -0.229
C9 -1.759 -1.773 -1.292
F10 -1.986 -1.232 -2.527
F11 -2.497 -2.922 -1.253
H12 -0.331 2.206 0.364
H13 1.383 2.615 0.263
H14 0.709 1.975 1.767
H15 -0.131 0.648 -1.650
H16 1.162 -0.557 -1.691
H17 1.552 1.159 -1.775
H18 3.137 0.851 0.148
H19 2.560 0.215 1.691
H20 2.703 -0.854 0.290
H21 0.351 -1.539 0.484
H22 0.281 -0.562 1.940
H23 -2.801 0.649 1.533
H24 -3.253 -0.603 -0.236
H25 -0.710 -2.051 -1.244

Forces:
C1 -4387 1040 -1513
C2 800 -665 56
C3 -15 115 49
C4 177 -406 -129
C5 -31 88 53
C6 -3 46 36
O7 23 -26 1
C8 -40 -7 -19
C9 -15 -17 -6
F10 -1 -4 9
F11 11 23 -1
H12 2104 -568 684
H13 923 457 -225
H14 378 -69 991
H15 -7 6 7
H16 1 17 30
H17 -2 -3 -5
H18 -23 -14 9
H19 -10 -1 -16
H20 74 -31 20
H21 14 30 -6
H22 1 -7 -18
H23 -4 6 -6
H24 25 -6 -2
H25 7 -7 -2

Bond to hydrogen, length, relaxed length, force on H away from its neighbour:
C1–H12 1.198 1.089 -2283
C1–H13 1.062 1.091 949
C1–H14 1.061 1.089 958
C3–H15 1.090 1.090 6
C3–H16 1.092 1.092 -25
C3–H17 1.091 1.091 -1
C4–H18 1.090 1.090 -28
C4–H19 1.091 1.091 -17
C4–H20 1.091 1.091 41
C5–H21 1.090 1.090 -22
C5–H22 1.092 1.092 -17
O7–H23 0.961 0.961 6
C8–H24 1.085 1.085 -26
C9–H25 1.086 1.086 8